# Bond lengths and angles of CN[C@H]1C[C@@H](C(=O)O)c2ncncc2[C@@H]1CCO (calculated, gas phase, atoms numbered as in the SMILES, hydrogens last)

| bond | length (Å) |
| --- | --- |
| C1-N2 | 1.460 |
| N2-C3 | 1.469 |
| C3-C4 | 1.524 |
| C4-C5 | 1.527 |
| C5-C6 | 1.511 |
| C6=O7 | 1.201 |
| C6-O8 | 1.348 |
| C5-C9 | 1.507 |
| C9:N10 | 1.337 |
| N10:C11 | 1.328 |
| C11:N12 | 1.334 |
| N12:C13 | 1.331 |
| C13:C14 | 1.395 |
| C14-C15 | 1.513 |
| C15-C16 | 1.540 |
| C16-C17 | 1.523 |
| C17-O18 | 1.411 |
| C15-C3 | 1.538 |
| C14:C9 | 1.392 |

| angle | value (degrees) |
| --- | --- |
| C1-N2-C3 | 113.6 |
| N2-C3-C4 | 112.3 |
| N2-C3-C15 | 109.0 |
| C4-C3-C15 | 112.3 |
| C3-C4-C5 | 110.6 |
| C4-C5-C6 | 111.4 |
| C4-C5-C9 | 109.2 |
| C6-C5-C9 | 111.2 |
| C5-C6-O7 | 125.2 |
| C5-C6-O8 | 111.7 |
| O7-C6-O8 | 123.1 |
| C5-C9-N10 | 117.2 |
| C5-C9-C14 | 120.4 |
| N10-C9-C14 | 122.4 |